Geometry, calculated (isolated molecules, Å, at the energy minimum):

**NNc1cnc2cncnc2n1, C6H6N6**

Rotational constants (GHz): 2.417, 0.676, 0.530

18
NNc1cnc2cncnc2n1 C6H6N6
C -2.726 -0.327 -0.567
N -0.580 0.333 -2.140
H -3.577 -0.588 0.050
N 0.893 0.191 -0.354
C -1.453 -0.247 0.013
C -0.378 0.092 -0.828
N -2.927 -0.095 -1.850
C -1.824 0.226 -2.563
H 2.360 0.103 2.462
H -1.990 0.418 -3.615
H 0.116 -0.589 2.842
C 1.039 -0.058 0.924
N 3.375 0.494 0.748
N 2.285 -0.021 1.469
N -1.282 -0.492 1.353
H 3.016 1.205 0.118
H 3.718 -0.247 0.149
C -0.066 -0.399 1.790

**C=CC(=O)C(=O)c1ccc(N)cc1, C10H9NO2**

Rotational constants (GHz): 2.255, 0.404, 0.353

22
C=CC(=O)C(=O)c1ccc(N)cc1 C10H9NO2
C -3.285 -1.185 0.956
C -1.030 -1.098 -0.229
H 1.729 2.613 0.360
H 3.453 -0.968 -1.247
C 1.623 1.587 0.032
C 0.389 0.965 0.098
H -4.640 0.400 1.180
C 2.593 -0.429 -0.872
C -2.326 -0.378 0.164
O -1.133 -2.286 -0.486
O -2.555 0.751 -0.219
H -0.463 1.517 0.463
C -4.413 -0.632 1.408
H 4.650 1.116 -1.121
H -5.117 -1.196 2.001
C 0.239 -0.363 -0.316
C 1.362 -1.048 -0.798
H -3.022 -2.213 1.156
C 2.739 0.903 -0.458
H 3.982 2.512 -0.479
H 1.244 -2.075 -1.112
N 3.983 1.508 -0.481

**O=C(OC1CCCCC1)[C@@]12CCCCCC[C@@H]1CCO2, C17H28O3**

Rotational constants (GHz): 0.661, 0.194, 0.170

48
O=C(OC1CCCCC1)[C@@]12CCCCCC[C@@H]1CCO2 C17H28O3
H -3.828 1.449 -0.381
H -2.872 2.684 0.464
C -2.849 0.698 1.401
H -2.043 -0.770 -2.106
H -1.896 -4.576 0.347
C 2.227 1.080 0.184
H 5.275 1.617 -1.322
H 4.978 0.809 0.206
H 3.439 3.820 1.883
C -3.427 -1.449 0.141
H -1.783 -1.169 1.508
H 3.868 2.140 2.143
O 0.286 -0.089 1.605
O -1.774 1.308 -0.578
H -3.501 -1.282 -0.933
H -4.390 -1.141 0.552
H -3.807 0.555 1.897
H -2.129 1.077 2.126
C 0.052 0.188 0.453
H -2.211 -3.259 -1.998
H 4.198 3.678 -0.470
C -1.089 -0.729 -1.581
O 0.944 0.733 -0.379
C -1.303 -0.015 -0.249
C -2.923 1.627 0.208
H -3.462 -3.119 1.482
H 2.831 1.845 -1.709
H 1.432 2.335 1.730
H -3.989 -3.502 -0.143
H -1.124 -3.089 0.816
H 2.509 0.299 0.893
H 1.738 3.151 0.195
H 0.364 -2.133 -0.803
C -3.244 -2.939 0.426
C -1.361 -3.314 -1.311
C 4.511 2.907 0.240
C 3.512 2.850 1.391
C -2.319 -0.589 0.761
H 5.497 3.192 0.607
H 0.047 -2.258 -2.512
C 4.583 1.564 -0.481
H 3.250 0.154 -1.455
C 3.205 1.130 -0.971
C -0.440 -2.113 -1.546
C 2.133 2.415 0.900
H -0.799 -4.204 -1.601
H -0.456 -0.058 -2.158
C -1.860 -3.508 0.125

**O=C(OC1CCCCC1)[C@@]12CCCCCC[C@H]1CCO2, C17H28O3**

Rotational constants (GHz): 0.573, 0.243, 0.230

48
O=C(OC1CCCCC1)[C@@]12CCCCCC[C@H]1CCO2 C17H28O3
H -0.930 -1.153 3.969
H 0.428 -1.036 -4.566
H 0.586 2.875 -1.502
C 0.375 1.306 0.400
C 0.797 0.314 1.493
H 2.696 1.898 -2.383
H -1.506 1.579 -1.741
O 2.217 0.213 1.477
H -3.381 -1.708 3.277
H -1.535 -0.294 0.357
H -0.957 2.241 -3.273
C -1.068 0.890 3.225
C 1.392 -1.675 0.284
H 0.369 -1.636 2.161
C 0.301 -1.113 1.204
H 0.829 1.858 2.939
H -2.934 -2.351 1.018
C 0.613 1.861 -1.896
O -0.324 2.273 0.573
C 1.751 1.687 -2.884
C -0.714 0.105 -3.130
C 1.761 0.294 -3.507
H -1.638 1.313 2.397
C -2.688 -1.084 2.709
H -2.261 -0.232 4.605
O 0.902 0.971 -0.788
H -3.295 -0.295 2.254
H 3.359 -1.456 1.229
H 2.562 0.225 -4.244
H -1.678 -0.102 -3.597
C -1.125 -1.266 0.651
H 1.980 -0.444 -2.731
H 1.622 2.437 -3.668
C -1.706 -0.435 3.688
C -0.732 1.496 -2.504
H 0.235 0.660 -4.978
H 1.525 -2.745 0.434
C 0.418 0.851 2.865
H 1.122 -1.507 -0.756
H -1.602 -2.821 2.049
H -0.578 -0.641 -2.342
C 2.641 -0.876 0.650
H 3.140 -0.481 -0.236
H -1.163 1.610 4.038
C 0.415 -0.029 -4.147
H -1.071 -1.855 -0.266
C -2.101 -1.955 1.603
H 0.955 0.234 3.589